Calculated electron affinities of radicals (gas phase, 298.15 K, ±0.5 kcal/mol)

radical: anion, electron affinity (kcal/mol)
- c1cc2c(o1)[N]CC2: c1cc2c(o1)[N-]CC2, 23.1
- c1cc2c(nn1)[N]CC2: c1cc2c(nn1)[N-]CC2, 47.7
- c1cc2c(nn1)CC[N]2: c1cc2c(nn1)CC[N-]2, 52.6
- c1cc2c(nn1)[N]CO2: c1cc2c(nn1)[N-]CO2, 53.1
- c1cc2c(nn1)[N]C2: c1cc2c(nn1)[N-]C2, 54.8
- c1cc2c(nn1)C(OC13CCCCC1CCC3)C[N]2: c1cc2c(nn1)C(OC13CCCCC1CCC3)C[N-]2, 57.9